A distorted molecule, calculated positions (Å) and forces (eV/Å, ±0.009). Atoms in the order of the SMILES, hydrogens last

O=C(O)CCCC(F)F:

Energy above the relaxed shape: 3.88 eV

| atom | x (Å) | y (Å) | z (Å) | Fx (eV/Å) | Fy (eV/Å) | Fz (eV/Å) |
| --- | --- | --- | --- | --- | --- | --- |
| O1 | -0.31 | 1.77 | 1.55 | -3.69 | -7.51 | 0.43 |
| C2 | -0.91 | 0.51 | 1.71 | 4.17 | 10.40 | 6.69 |
| O3 | -1.29 | 0.14 | 3.03 | 0.92 | 3.19 | 0.06 |
| C4 | -1.15 | -0.50 | 0.84 | -3.36 | -1.58 | -3.38 |
| C5 | -0.69 | -0.22 | -0.52 | 4.31 | 5.44 | 0.65 |
| C6 | 0.95 | -0.18 | -0.58 | -2.80 | -5.05 | -3.51 |
| C7 | 1.58 | 0.26 | -1.89 | 1.28 | -10.83 | 0.81 |
| F8 | 1.12 | -0.81 | -2.84 | -0.08 | 2.13 | 0.96 |
| F9 | 2.94 | -0.02 | -1.99 | -1.18 | 1.48 | 0.97 |
| H10 | -1.14 | 0.96 | 3.71 | -0.31 | -2.66 | -2.90 |
| H11 | -0.80 | -1.40 | 1.17 | 0.57 | -2.06 | 1.11 |
| H12 | -2.29 | -0.53 | 0.83 | 1.07 | -0.44 | -0.01 |
| H13 | -1.00 | -0.82 | -1.22 | -1.68 | -3.34 | -3.34 |
| H14 | -1.00 | 0.81 | -0.78 | -0.06 | -0.53 | 0.03 |
| H15 | 1.30 | 0.43 | 0.10 | 1.81 | 3.02 | 4.35 |
| H16 | 1.17 | -1.31 | -0.40 | 0.45 | 2.19 | -0.24 |
| H17 | 1.30 | 1.09 | -2.25 | -1.42 | 6.15 | -2.69 |